# Computed deprotonation enthalpies (gas phase, 298.15 K, from a machine-learned potential, ±0.5 kcal/mol)

## CC(=O)CPCOc1ccccc1

| ion formed | atom | deprotonation enthalpy (kcal/mol) |
| --- | --- | --- |
| CC(=O)[CH-]PCOc1ccccc1 | C | 348.4 |
| [CH2-]C(=O)CPCOc1ccccc1 | C | 355.0 |

## CC(=O)CPCc1ccc([N+](=O)[O-])cc1

| ion formed | atom | deprotonation enthalpy (kcal/mol) |
| --- | --- | --- |
| CC(=O)[CH-]PCc1ccc([N+](=O)[O-])cc1 | C | 342.6 |
| [CH2-]C(=O)CPCc1ccc([N+](=O)[O-])cc1 | C | 352.2 |

## CC(=O)CPc1ccc(N)cc1

| ion formed | atom | deprotonation enthalpy (kcal/mol) |
| --- | --- | --- |
| CC(=O)[CH-]Pc1ccc(N)cc1 | C | 353.8 |
| CC(=O)CPc1ccc([NH-])cc1 | N | 354.6 |
| [CH2-]C(=O)CPc1ccc(N)cc1 | C | 362.0 |

## CC(=O)NCP

| ion formed | atom | deprotonation enthalpy (kcal/mol) |
| --- | --- | --- |
| CC(=O)[N-]CP | N | 354.6 |
| [CH2-]C(=O)NCP | C | 373.0 |

## CC(=O)NPCC(=O)O

| ion formed | atom | deprotonation enthalpy (kcal/mol) |
| --- | --- | --- |
| CC(=O)NPCC(=O)[O-] | O | 331.5 |
| CC(=O)[N-]PCC(=O)O | N | 332.5 |
| CC(=O)NP[CH-]C(=O)O | C | 343.6 |
| [CH2-]C(=O)NPCC(=O)O | C | 348.4 |

## CC(=O)NPCOc1ccccc1

| ion formed | atom | deprotonation enthalpy (kcal/mol) |
| --- | --- | --- |
| CC(=O)[N-]PCOc1ccccc1 | N | 344.3 |
| [CH2-]C(=O)NPCOc1ccccc1 | C | 361.6 |

## CC(=O)OCPC(=O)O

| ion formed | atom | deprotonation enthalpy (kcal/mol) |
| --- | --- | --- |
| CC(=O)OCPC(=O)[O-] | O | 331.2 |
| [CH2-]C(=O)OCPC(=O)O | C | 347.5 |